Distorted molecules, calculated positions (Å) and forces (eV/Å, ±0.009). Atoms in the order of the SMILES, hydrogens last

C#CCCOCOCNC(C)=O

Energy above the relaxed shape: 1.035 eV

25
positions, forces
C -3.038 -2.829 1.332 0.124 0.135 0.052
C -2.201 -2.017 1.642 0.156 -0.162 -0.087
C -1.158 -1.057 1.992 -0.716 0.124 1.944
C 0.162 -1.392 1.471 -0.709 1.365 -8.050
O 1.116 -0.451 1.729 0.952 1.055 1.915
C 2.263 -0.440 0.942 -0.091 -0.235 -0.250
O 2.038 0.076 -0.345 -0.018 -0.073 0.122
C 1.660 1.447 -0.323 -0.045 0.017 0.035
N 0.881 1.745 -1.478 0.044 0.009 -0.013
C -0.461 1.469 -1.498 -0.062 -0.027 0.031
C -1.115 1.570 -2.852 0.008 -0.033 -0.005
O -1.074 1.164 -0.494 0.010 0.038 -0.017
H -3.784 -3.534 1.065 -0.025 -0.009 -0.002
H -0.976 -1.083 3.067 -0.747 0.214 0.464
H -1.475 -0.051 1.723 0.244 -0.019 -0.143
H -0.016 -1.243 0.185 0.279 -0.723 2.957
H 0.460 -2.391 1.459 0.657 -1.718 1.042
H 2.988 0.168 1.488 -0.061 -0.006 -0.003
H 2.652 -1.447 0.782 -0.014 0.013 0.017
H 1.051 1.649 0.556 0.006 0.002 -0.031
H 2.555 2.070 -0.323 0.017 0.010 -0.003
H 1.356 1.827 -2.360 -0.011 -0.004 0.015
H -0.621 2.293 -3.497 -0.001 0.005 -0.001
H -2.158 1.839 -2.720 0.004 0.008 0.003
H -1.072 0.591 -3.330 -0.001 0.015 0.007

COC(=O)CC(=O)c1ccc(C(F)(F)F)cc1

Energy above the relaxed shape: 0.380 eV

26
positions, forces
C -0.765 0.308 -3.669 -0.031 -0.013 -0.003
O -0.901 -0.741 -2.701 0.007 0.004 -0.002
C 0.247 -1.340 -2.361 0.049 0.028 0.006
O 1.322 -1.050 -2.819 -0.032 -0.013 -0.011
C -0.001 -2.416 -1.332 -0.016 -0.021 0.006
C -0.857 -1.934 -0.173 0.134 -0.046 -0.110
O -1.915 -2.469 0.079 0.088 0.095 0.029
C -0.359 -0.788 0.648 -2.281 -0.211 0.895
C -1.229 -0.223 1.583 -0.461 -0.126 0.102
C -0.815 0.837 2.369 -0.006 0.026 0.028
C 0.480 1.333 2.228 0.044 0.354 0.301
C 0.908 2.509 3.059 -0.081 0.002 0.038
F 2.237 2.603 3.148 0.021 -0.004 -0.004
F 0.425 2.437 4.303 0.006 0.008 0.018
F 0.466 3.661 2.536 0.000 0.010 -0.011
C 1.355 0.778 1.305 -0.095 1.680 1.608
C 0.865 -0.241 0.583 4.305 -2.651 -4.496
H -0.092 1.075 -3.296 0.012 0.018 0.010
H -1.764 0.704 -3.808 0.017 -0.007 -0.004
H -0.373 -0.090 -4.601 -0.001 -0.003 0.000
H -0.541 -3.237 -1.802 0.003 0.008 0.010
H 0.964 -2.774 -0.982 -0.001 0.014 0.001
H -2.224 -0.633 1.677 -0.032 0.038 0.048
H -1.485 1.277 3.094 0.011 -0.006 -0.006
H 2.358 1.166 1.208 -0.045 -0.162 -0.131
H 1.623 -0.707 -0.206 -1.618 0.982 1.675

O=C[C@@H]([SiH3])/C=C/O

Energy above the relaxed shape: 0.229 eV

15
positions, forces
O 1.929 0.099 1.801 2.556 1.837 0.673
C 1.068 -0.672 1.604 -2.661 -0.835 -1.210
C 0.086 -0.540 0.471 -0.360 -1.168 -1.275
Si -1.568 0.169 1.070 -0.074 -0.161 0.490
C 0.564 0.299 -0.701 0.870 0.883 3.505
C 0.371 0.029 -1.946 -1.184 -1.397 -2.866
O 0.762 0.771 -3.023 -0.216 -0.463 -0.140
H 0.829 -1.480 2.280 0.066 -0.703 0.578
H -0.163 -1.581 0.103 0.183 0.872 0.431
H -2.046 -0.550 2.303 0.173 0.217 -0.353
H -1.362 1.598 1.386 -0.060 -0.064 -0.036
H -2.580 -0.001 0.011 0.096 0.026 -0.005
H 1.135 1.180 -0.389 -0.177 -0.172 -0.256
H -0.208 -0.876 -2.264 0.673 0.967 0.185
H 1.243 1.549 -2.747 0.116 0.161 0.283

F[C@@H]1N[C@H]1c1ccccc1

Energy above the relaxed shape: 1.654 eV

18
positions, forces
F 2.561 2.101 -1.678 2.087 0.862 -2.598
C 1.989 1.563 -0.655 -2.421 -2.773 0.167
N 2.476 0.399 -0.035 3.751 -0.961 -0.470
C 1.329 0.184 -0.849 -1.221 0.762 -1.817
C 0.063 -0.169 -0.180 -1.684 -0.438 -1.544
C -1.041 -0.559 -0.948 0.587 -0.275 0.254
C -2.247 -0.962 -0.307 1.970 0.325 -6.657
C -2.326 -0.914 0.938 -1.312 0.457 12.532
C -1.205 -0.476 1.868 -3.390 -0.794 -2.825
C -0.114 -0.104 1.201 3.126 0.376 0.947
H 1.542 2.302 -0.109 -1.131 1.405 1.870
H 3.316 0.111 -0.616 -1.034 0.247 1.370
H 1.420 -0.239 -1.904 0.147 0.653 1.533
H -0.969 -0.658 -2.024 0.113 0.121 0.021
H -3.054 -1.333 -0.859 -0.978 -0.308 -1.009
H -3.282 -1.182 1.577 1.739 0.323 -1.810
H -1.302 -0.382 2.934 -0.185 -0.239 0.072
H 0.788 0.133 1.766 -0.162 0.257 -0.035